**Bond dissociation enthalpies, calculated (isolated molecules, 298.15 K, ±3 kJ/mol)**

CC(C)(C)c1cccc2ccc(C(=O)O)cc12

bond,radicals formed,bond dissociation enthalpy (kJ/mol)
C-C,[CH3] + C[C](C)c1cccc2ccc(C(=O)O)cc12,309
C-C,C[C](C)C + O=C(O)c1ccc2ccc[c]c2c1,394
C-H,[CH2]C(C)(C)c1cccc2ccc(C(=O)O)cc12 + [H],417
C-C,CC(C)(C)c1cccc2cc[c]cc12 + O=[C]O,450
C-H,CC(C)(C)c1cccc2ccc(C(=O)O)[c]c12 + [H],455
O-H,CC(C)(C)c1cccc2ccc(C([O])=O)cc12 + [H],457
C-O,CC(C)(C)c1cccc2ccc([C]=O)cc12 + [OH],457
C-H,CC(C)(C)c1[c]ccc2ccc(C(=O)O)cc12 + [H],461
C-H,CC(C)(C)c1c[c]cc2ccc(C(=O)O)cc12 + [H],471
C-H,CC(C)(C)c1cccc2[c]cc(C(=O)O)cc12 + [H],473
C-H,CC(C)(C)c1cc[c]c2ccc(C(=O)O)cc12 + [H],475
C-H,CC(C)(C)c1cccc2c[c]c(C(=O)O)cc12 + [H],478

CC(C)(C)c1cccc2ccc(C(F)(F)F)cc12

bond,radicals formed,bond dissociation enthalpy (kJ/mol)
C-C,[CH3] + C[C](C)c1cccc2ccc(C(F)(F)F)cc12,310
C-C,C[C](C)C + FC(F)(F)c1ccc2ccc[c]c2c1,394
C-H,[CH2]C(C)(C)c1cccc2ccc(C(F)(F)F)cc12 + [H],416
C-H,CC(C)(C)c1cccc2ccc(C(F)(F)F)[c]c12 + [H],457
C-H,CC(C)(C)c1[c]ccc2ccc(C(F)(F)F)cc12 + [H],461
C-C,CC(C)(C)c1cccc2cc[c]cc12 + F[C](F)F,465
C-H,CC(C)(C)c1c[c]cc2ccc(C(F)(F)F)cc12 + [H],471
C-H,CC(C)(C)c1cccc2[c]cc(C(F)(F)F)cc12 + [H],474
C-H,CC(C)(C)c1cc[c]c2ccc(C(F)(F)F)cc12 + [H],475
C-H,CC(C)(C)c1cccc2c[c]c(C(F)(F)F)cc12 + [H],479
C-F,CC(C)(C)c1cccc2ccc([C](F)F)cc12 + [F],497

CC(C)(C)c1cccc2ccc(C(N)=O)cc12

bond,radicals formed,bond dissociation enthalpy (kJ/mol)
C-C,[CH3] + C[C](C)c1cccc2ccc(C(N)=O)cc12,310
C-C,C[C](C)C + NC(=O)c1ccc2ccc[c]c2c1,393
C-N,CC(C)(C)c1cccc2ccc([C]=O)cc12 + [NH2],409
C-H,[CH2]C(C)(C)c1cccc2ccc(C(N)=O)cc12 + [H],418
C-C,CC(C)(C)c1cccc2cc[c]cc12 + N[C]=O,423
C-H,CC(C)(C)c1cccc2ccc(C(N)=O)[c]c12 + [H],445
N-H,CC(C)(C)c1cccc2ccc(C([NH])=O)cc12 + [H],460
C-H,CC(C)(C)c1[c]ccc2ccc(C(N)=O)cc12 + [H],461
C-H,CC(C)(C)c1cccc2c[c]c(C(N)=O)cc12 + [H],464
C-H,CC(C)(C)c1c[c]cc2ccc(C(N)=O)cc12 + [H],470
C-H,CC(C)(C)c1cccc2[c]cc(C(N)=O)cc12 + [H],472
C-H,CC(C)(C)c1cc[c]c2ccc(C(N)=O)cc12 + [H],474